## Computed geometry and vibrations (isolated molecules, Å, at the energy minimum)

### C[Si](C)(C)CO[C@H]1CC[C@H]2CC[C@@H](C(=O)O)C[C@H]2[C@H]1C(F)F, C16H28F2O3Si

50
C16H28F2O3Si
H 0.885 -3.290 -1.375
H -0.994 -0.127 3.318
C 1.332 1.855 -2.729
C -0.344 2.894 2.109
C 0.124 -1.670 1.368
C 0.472 -0.428 -3.275
C -1.323 0.012 2.279
H 1.865 -2.783 0.886
H -0.563 -3.560 0.649
H 2.605 -1.681 -1.060
C 2.487 -0.923 1.612
H -4.051 1.614 3.021
Si -1.837 1.792 1.914
H -3.517 3.290 2.943
H 2.237 0.667 -0.516
H -0.117 -2.489 -3.518
H 2.229 0.130 1.679
H -1.852 -2.413 0.956
C 1.449 0.102 -1.018
O 2.498 2.534 -2.667
H -2.831 2.205 4.150
F 2.530 -1.417 2.883
C -0.818 -2.104 -0.923
O -0.258 -0.299 1.385
C -2.464 1.865 0.158
H 2.524 0.114 -2.882
C -3.182 2.267 3.119
H 0.549 -0.239 -4.347
F 3.751 -1.024 1.113
H -1.673 1.624 -0.554
C 1.606 -1.392 -0.718
H 0.154 -2.037 2.399
H -2.177 -0.660 2.123
H -0.581 3.926 1.848
H 0.028 2.884 3.135
C 1.533 -1.745 0.779
H -2.830 2.863 -0.086
H 0.461 2.558 1.454
O 0.273 2.409 -2.884
C 0.591 -2.241 -1.499
H -0.517 -0.084 -2.967
H -1.175 -1.077 -1.018
C 0.648 -1.915 -2.991
H 0.496 0.467 -0.637
H 2.270 3.469 -2.754
C -0.846 -2.508 0.545
H -3.285 1.162 0.003
C 1.525 0.377 -2.526
H 1.615 -2.238 -3.387
H -1.502 -2.733 -1.496

Harmonic vibrations (cm^-1): 13, 19, 29, 30, 51, 71, 78, 84, 111, 131, 137, 148, 155, 157, 171, 187, 196, 199, 210, 229, 240, 266, 291, 295, 300, 333, 343, 364, 370, 416, 492, 500, 514, 530, 556, 600, 611, 619, 628, 662, 678, 684, 696, 714, 717, 750, 776, 780, 807, 819, 822, 857, 866, 872, 884, 886, 900, 933, 943, 963, 979, 1005, 1019, 1032, 1049, 1090, 1096, 1103, 1108, 1114, 1124, 1140, 1147, 1166, 1174, 1201, 1218, 1230, 1242, 1254, 1274, 1286, 1287, 1290, 1295, 1299, 1305, 1315, 1327, 1338, 1343, 1363, 1368, 1372, 1379, 1391, 1391, 1398, 1406, 1415, 1419, 1435, 1447, 1456, 1459, 1460, 1466, 1471, 1477, 1480, 1490, 1493, 1495, 1502, 1515, 1808, 2972, 2993, 3011, 3016, 3018, 3023, 3026, 3026, 3027, 3030, 3037, 3039, 3047, 3050, 3051, 3069, 3079, 3087, 3098, 3108, 3110, 3110, 3110, 3112, 3112, 3117, 3133, 3762
Zero-point energy: 1120 kJ/mol
Entropy at 298.15 K (vibrations below 60 cm^-1 counted as 60): 696.6 J/(mol K)
Rotational constants (GHz): 0.266, 0.213, 0.169

### C[Si](C)(C)CO[C@H]1CNCSC1, C8H19NOSSi

31
C8H19NOSSi
H 1.664 -0.738 -1.630
C 1.211 -0.194 -3.516
O -0.322 0.467 -0.355
C 0.098 1.445 -1.289
C 1.574 1.285 -1.651
H -0.582 2.139 -3.201
H 2.192 1.410 -0.763
H -0.051 2.444 -0.856
H 1.852 2.084 -2.344
H -0.547 -2.377 0.216
N 1.908 0.010 -2.270
Si -0.575 -0.715 2.028
H 1.272 0.595 0.992
H -0.055 0.371 4.202
S -0.607 -0.259 -3.376
H 1.483 0.611 -4.200
H 1.507 -1.142 -3.960
C -2.423 -0.476 2.083
H -0.096 1.651 1.338
H -0.560 -3.185 1.788
H -2.685 0.475 2.550
C 0.161 -0.593 3.741
H -2.911 -1.271 2.649
C 0.176 0.654 0.966
H 1.245 -0.719 3.717
C -0.147 -2.343 1.230
H -0.247 -1.368 4.392
H -2.833 -0.480 1.073
C -0.797 1.320 -2.512
H -1.841 1.384 -2.212
H 0.934 -2.481 1.170

Harmonic vibrations (cm^-1): 16, 32, 54, 86, 123, 141, 157, 164, 170, 180, 185, 202, 229, 256, 275, 321, 345, 396, 472, 498, 617, 667, 679, 685, 694, 704, 720, 722, 738, 782, 811, 827, 846, 868, 875, 885, 889, 893, 989, 1019, 1056, 1100, 1136, 1143, 1206, 1235, 1247, 1277, 1286, 1288, 1294, 1302, 1320, 1337, 1354, 1382, 1396, 1457, 1459, 1462, 1463, 1467, 1471, 1472, 1479, 1486, 1492, 1508, 2963, 2966, 3006, 3026, 3027, 3028, 3037, 3046, 3050, 3098, 3107, 3109, 3111, 3111, 3116, 3117, 3118, 3123, 3508
Zero-point energy: 697 kJ/mol
Entropy at 298.15 K (vibrations below 60 cm^-1 counted as 60): 528.9 J/(mol K)
Rotational constants (GHz): 1.295, 0.358, 0.347

### C[Si](C)(C)COc1cccc2ccc(Oc3cc[nH]n3)cc12, C17H20N2O2Si

42
C17H20N2O2Si
C -3.474 2.319 1.578
H -2.291 -2.064 -0.701
C -1.413 -2.001 -0.047
C 0.506 3.135 0.440
C -3.143 0.003 0.944
H 0.637 -1.202 -2.402
H -3.549 -0.993 0.856
H -1.284 -4.913 -1.480
C -3.956 1.045 1.452
H -2.215 4.711 1.701
H 2.400 -3.221 -0.017
C -1.850 0.271 0.568
C 0.019 1.863 0.304
H 0.409 -5.345 -1.266
C -1.592 3.917 1.312
H 4.812 0.091 -0.130
C -0.408 -4.756 -0.849
H 1.322 -3.046 1.368
H -4.973 0.818 1.740
H -4.098 3.112 1.966
H -0.436 -2.397 -3.129
H 1.273 -2.770 -2.914
C 4.090 0.870 -0.297
H 3.998 0.832 -2.415
C -2.140 2.614 1.197
C -1.314 1.586 0.687
H 1.771 -1.628 0.420
N 3.688 1.212 -1.541
O 1.789 3.502 0.104
H 0.127 5.166 1.033
C 0.417 -2.269 -2.461
C 3.411 1.691 0.572
O -0.980 -0.646 0.068
N 2.787 2.212 -1.554
H 3.463 1.715 1.645
H 0.630 1.068 -0.095
C 1.523 -2.689 0.358
Si 0.056 -2.950 -0.763
C 2.626 2.498 -0.274
C -0.299 4.177 0.946
H -0.632 -5.156 0.141
H -1.708 -2.387 0.935

Harmonic vibrations (cm^-1): 15, 21, 28, 34, 39, 65, 92, 104, 130, 142, 158, 162, 167, 175, 193, 204, 220, 250, 252, 279, 320, 324, 364, 427, 450, 481, 490, 496, 531, 535, 576, 592, 632, 656, 672, 673, 679, 692, 701, 720, 720, 741, 749, 750, 777, 789, 796, 802, 827, 840, 864, 867, 877, 880, 882, 887, 895, 938, 946, 968, 978, 1008, 1022, 1065, 1084, 1104, 1115, 1154, 1182, 1221, 1226, 1235, 1237, 1267, 1288, 1289, 1289, 1296, 1314, 1320, 1364, 1406, 1416, 1428, 1457, 1461, 1461, 1466, 1471, 1477, 1478, 1480, 1490, 1501, 1509, 1553, 1576, 1634, 1646, 1678, 2987, 3024, 3026, 3028, 3034, 3107, 3109, 3111, 3111, 3112, 3113, 3178, 3181, 3196, 3208, 3217, 3230, 3266, 3286, 3694
Zero-point energy: 882 kJ/mol
Entropy at 298.15 K (vibrations below 60 cm^-1 counted as 60): 651.3 J/(mol K)
Rotational constants (GHz): 0.274, 0.230, 0.134

### C[Si](C)(C)COc1onnc1N, C6H13N3O2Si

25
C6H13N3O2Si
N 0.737 0.030 4.310
H 2.696 2.819 2.402
C 0.596 0.495 2.137
C 1.208 1.528 2.798
C 1.097 -0.599 -2.238
H 1.689 -1.491 -2.029
H 1.643 0.266 -1.859
H 1.016 -0.498 -3.321
C -1.589 0.820 -1.813
H 1.241 3.532 2.649
N 1.701 2.723 2.260
H -1.735 0.947 -2.886
O 0.274 -0.463 2.980
O 0.330 0.385 0.850
H -0.910 -3.149 -1.719
H -2.573 0.767 -1.346
H -1.304 -0.900 0.955
H 0.249 -1.691 0.710
C -1.484 -2.255 -1.969
H -1.652 -2.261 -3.047
H -1.083 1.708 -1.434
H -2.457 -2.334 -1.483
Si -0.586 -0.706 -1.448
N 1.248 1.151 4.115
C -0.351 -0.824 0.426

Harmonic vibrations (cm^-1): 23, 34, 62, 89, 141, 144, 146, 157, 163, 169, 187, 212, 229, 256, 282, 317, 320, 444, 566, 620, 660, 674, 679, 682, 702, 718, 719, 725, 769, 790, 822, 828, 872, 886, 886, 966, 1018, 1224, 1234, 1246, 1274, 1291, 1292, 1298, 1321, 1435, 1455, 1457, 1461, 1462, 1468, 1471, 1479, 1484, 1662, 1696, 3029, 3030, 3030, 3031, 3084, 3112, 3112, 3114, 3114, 3118, 3119, 3534, 3613
Zero-point energy: 513 kJ/mol
Entropy at 298.15 K (vibrations below 60 cm^-1 counted as 60): 519.5 J/(mol K)
Rotational constants (GHz): 1.672, 0.386, 0.349

### C[Si](C)(C)COc1sccc1Cl, C8H13ClOSSi

25
C8H13ClOSSi
H -2.071 2.322 -0.136
H 1.522 0.077 -0.606
S 0.759 -2.009 -2.343
H 1.846 0.856 2.363
C -0.168 -1.940 -0.882
C 1.074 3.181 0.188
C 0.777 1.066 2.403
C -0.785 -3.135 -0.637
C 0.305 -3.647 -2.608
H -0.920 -5.115 -1.597
C -0.515 -4.116 -1.628
H 2.145 2.987 0.116
H 0.726 3.518 -0.790
Cl -1.778 -3.402 0.738
H -2.224 1.079 1.106
H 0.611 1.809 3.185
H 0.265 0.149 2.695
O -0.260 -0.858 -0.096
H 0.104 0.612 -1.517
C -1.690 1.988 0.830
Si 0.143 1.668 0.759
H 0.671 -4.164 -3.477
H -1.926 2.757 1.566
H 0.934 4.005 0.890
C 0.455 0.312 -0.523

Harmonic vibrations (cm^-1): 17, 37, 54, 80, 130, 140, 156, 157, 161, 172, 188, 204, 232, 252, 274, 294, 424, 447, 489, 587, 601, 628, 681, 685, 692, 693, 717, 722, 723, 787, 828, 837, 870, 884, 886, 890, 916, 1044, 1105, 1206, 1240, 1260, 1291, 1291, 1298, 1313, 1391, 1457, 1461, 1461, 1467, 1471, 1478, 1479, 1502, 1598, 2989, 3028, 3030, 3030, 3039, 3111, 3112, 3113, 3114, 3118, 3120, 3232, 3265
Zero-point energy: 500 kJ/mol
Entropy at 298.15 K (vibrations below 60 cm^-1 counted as 60): 528.3 J/(mol K)
Rotational constants (GHz): 1.011, 0.343, 0.279